Relaxed molecules, calculated positions (Å). Atoms in the order of the SMILES, hydrogens last

C=CC/C=N\OC(=O)Cc1cccs1

Bonds of each atom but hydrogen, with their lengths:
C1: C2 1.331, H15 1.082, H16 1.080
C2: C1 1.331, C3 1.505, H17 1.084
C3: C2 1.505, C4 1.502, H18 1.088, H19 1.091
C4: C3 1.502, N5 1.275, H20 1.083
N5: C4 1.275, O6 1.422
O6: N5 1.422, C7 1.363
C7: O6 1.363, O8 1.193, C9 1.517
O8: C7 1.193
C9: C7 1.517, C10 1.497, H21 1.091, H22 1.087
C10: C9 1.497, C11 1.367, S14 1.720
C11: C10 1.367, C12 1.422, H23 1.080
C12: C11 1.422, C13 1.364, H24 1.079
C13: C12 1.364, S14 1.714, H25 1.076
S14: C10 1.720, C13 1.714

Double bonds: C1=C2, C4=N5, C7=O8
Aromatic bonds: C10:C11, C10:S14, C11:C12, C12:C13, C13:S14

Angles: C1–C2–C3 123°, C2–C3–C4 111°, C3–C4–N5 127°, C4–N5–O6 108°, N5–O6–C7 113°, O6–C7–O8 126°, O6–C7–C9 108°, O8–C7–C9 126°, C7–C9–C10 114°, C9–C10–C11 128°, C9–C10–S14 121°, C11–C10–S14 111°, C10–C11–C12 113°, C11–C12–C13 112°, C12–C13–S14 111°, C10–S14–C13 92°

C1: at (0.222, 3.090, -0.598)
C2: at (-0.168, 1.938, -0.058)
C3: at (-1.535, 1.718, 0.532)
C4: at (-1.451, 1.379, 1.993)
N5: at (-1.099, 0.267, 2.508)
O6: at (-0.808, -0.643, 1.455)
C7: at (-0.226, -1.797, 1.889)
O8: at (0.000, -2.081, 3.025)
C9: at (0.079, -2.665, 0.683)
C10: at (0.729, -1.920, -0.441)
C11: at (0.176, -1.546, -1.634)
C12: at (1.068, -0.795, -2.448)
C13: at (2.283, -0.611, -1.856)
S14: at (2.347, -1.350, -0.311)
H15: at (-0.438, 3.946, -0.642)
H16: at (1.212, 3.202, -1.016)
H17: at (0.509, 1.092, -0.027)
H18: at (-2.139, 2.615, 0.408)
H19: at (-2.027, 0.895, 0.012)
H20: at (-1.682, 2.132, 2.737)
H21: at (-0.866, -3.077, 0.325)
H22: at (0.691, -3.490, 1.040)
H23: at (-0.837, -1.796, -1.911)
H24: at (0.818, -0.410, -3.425)
H25: at (3.142, -0.091, -2.243)

C=C[C@H](N/C=C/NC(C)=O)[C@H]1CO1

Bonds of each atom but hydrogen, with their lengths:
C1: C2 1.330, H14 1.082, H15 1.080
C2: C1 1.330, C3 1.500, H16 1.084
C3: C2 1.500, N4 1.454, C11 1.514, H17 1.100
N4: C3 1.454, C5 1.400, H18 1.012
C5: N4 1.400, C6 1.340, H19 1.078
C6: C5 1.340, N7 1.409, H20 1.082
N7: C6 1.409, C8 1.360, H21 1.002
C8: N7 1.360, C9 1.510, O10 1.219
C9: C8 1.510, H22 1.087, H23 1.089, H24 1.088
O10: C8 1.219
C11: C3 1.514, C12 1.459, O13 1.429, H25 1.084
C12: C11 1.459, O13 1.440, H26 1.081, H27 1.082
O13: C11 1.429, C12 1.440

Double bonds: C1=C2, C5=C6, C8=O10

Angles: C1–C2–C3 124°, C2–C3–N4 111°, C2–C3–C11 109°, N4–C3–C11 109°, C3–N4–C5 116°, N4–C5–C6 122°, C5–C6–N7 127°, C6–N7–C8 127°, N7–C8–C9 115°, N7–C8–O10 123°, C9–C8–O10 122°, C3–C11–C12 122°, C3–C11–O13 116°, C12–C11–O13 60°, C11–C12–O13 59°, C11–O13–C12 61°

C1: at (2.939, 0.854, -0.921)
C2: at (2.365, 0.555, 0.241)
C3: at (1.698, -0.757, 0.529)
N4: at (0.341, -0.554, 1.011)
C5: at (-0.559, 0.001, 0.094)
C6: at (-1.831, -0.408, -0.003)
N7: at (-2.834, 0.158, -0.814)
C8: at (-2.683, 1.153, -1.729)
C9: at (-3.946, 1.557, -2.452)
O10: at (-1.614, 1.693, -1.956)
C11: at (2.489, -1.492, 1.590)
C12: at (2.261, -1.281, 3.016)
O13: at (1.776, -2.465, 2.356)
H14: at (2.926, 0.155, -1.747)
H15: at (3.424, 1.806, -1.082)
H16: at (2.362, 1.269, 1.057)
H17: at (1.720, -1.368, -0.385)
H18: at (-0.001, -1.401, 1.447)
H19: at (-0.186, 0.814, -0.508)
H20: at (-2.191, -1.231, 0.600)
H21: at (-3.753, -0.230, -0.715)
H22: at (-3.763, 1.498, -3.522)
H23: at (-4.166, 2.595, -2.209)
H24: at (-4.807, 0.941, -2.201)
H25: at (3.473, -1.814, 1.268)
H26: at (1.487, -0.592, 3.324)
H27: at (3.071, -1.456, 3.711)

COCCOC(=O)/C=C/C(C)C

Bonds of each atom but hydrogen, with their lengths:
C1: O2 1.408, H13 1.094, H14 1.094, H15 1.087
O2: C1 1.408, C3 1.407
C3: O2 1.407, C4 1.501, H16 1.096, H17 1.097
C4: C3 1.501, O5 1.431, H18 1.090, H19 1.088
O5: C4 1.431, C6 1.346
C6: O5 1.346, O7 1.207, C8 1.477
O7: C6 1.207
C8: C6 1.477, C9 1.335, H20 1.081
C9: C8 1.335, C10 1.498, H21 1.086
C10: C9 1.498, C11 1.521, C12 1.530, H22 1.095
C11: C10 1.521, H23 1.090, H24 1.090, H25 1.089
C12: C10 1.530, H26 1.090, H27 1.090, H28 1.090

Double bonds: C6=O7, C8=C9

Angles: C1–O2–C3 111°, O2–C3–C4 109°, C3–C4–O5 108°, C4–O5–C6 115°, O5–C6–O7 123°, O5–C6–C8 111°, O7–C6–C8 126°, C6–C8–C9 120°, C8–C9–C10 126°, C9–C10–C11 114°, C9–C10–C12 109°, C11–C10–C12 111°

C1: at (-1.863, 1.445, -4.490)
O2: at (-1.419, 1.715, -3.181)
C3: at (-0.035, 1.966, -3.149)
C4: at (0.390, 2.192, -1.727)
O5: at (0.320, 0.936, -1.044)
C6: at (0.672, 0.983, 0.254)
O7: at (1.026, 1.995, 0.809)
C8: at (0.562, -0.354, 0.871)
C9: at (0.857, -0.525, 2.162)
C10: at (0.769, -1.807, 2.931)
C11: at (0.375, -3.006, 2.083)
C12: at (-0.197, -1.626, 4.103)
H13: at (-1.670, 2.291, -5.157)
H14: at (-1.371, 0.557, -4.898)
H15: at (-2.934, 1.269, -4.438)
H16: at (0.519, 1.122, -3.576)
H17: at (0.205, 2.862, -3.735)
H18: at (1.412, 2.568, -1.686)
H19: at (-0.265, 2.909, -1.237)
H20: at (0.235, -1.162, 0.232)
H21: at (1.171, 0.354, 2.717)
H22: at (1.764, -1.989, 3.351)
H23: at (1.068, -3.160, 1.256)
H24: at (-0.625, -2.876, 1.669)
H25: at (0.368, -3.909, 2.692)
H26: at (-1.207, -1.445, 3.734)
H27: at (0.092, -0.782, 4.729)
H28: at (-0.216, -2.522, 4.724)

CC/C=C\c1ccc(N)cc1

Bonds of each atom but hydrogen, with their lengths:
C1: C2 1.526, H12 1.090, H13 1.090, H14 1.089
C2: C1 1.526, C3 1.499, H15 1.094, H16 1.091
C3: C2 1.499, C4 1.341, H17 1.085
C4: C3 1.341, C5 1.470, H18 1.084
C5: C4 1.470, C6 1.399, C11 1.398
C6: C5 1.399, C7 1.385, H19 1.083
C7: C6 1.385, C8 1.397, H20 1.084
C8: C7 1.397, N9 1.397, C10 1.394
N9: C8 1.397, H21 1.007, H22 1.006
C10: C8 1.394, C11 1.388, H23 1.084
C11: C5 1.398, C10 1.388, H24 1.079

Double bond: C3=C4
Aromatic bonds: C5:C6, C5:C11, C6:C7, C7:C8, C8:C10, C10:C11

Angles: C1–C2–C3 111°, C2–C3–C4 128°, C3–C4–C5 127°, C4–C5–C6 120°, C4–C5–C11 123°, C6–C5–C11 117°, C5–C6–C7 122°, C6–C7–C8 120°, C7–C8–N9 121°, C7–C8–C10 119°, N9–C8–C10 121°, C8–C10–C11 121°, C5–C11–C10 121°

C1: at (3.045, 1.652, -1.659)
C2: at (2.041, 1.441, -0.530)
C3: at (2.358, 0.205, 0.256)
C4: at (1.499, -0.722, 0.703)
C5: at (0.033, -0.705, 0.592)
C6: at (-0.657, -1.897, 0.347)
C7: at (-2.037, -1.927, 0.229)
C8: at (-2.785, -0.757, 0.377)
N9: at (-4.171, -0.770, 0.203)
C10: at (-2.112, 0.433, 0.650)
C11: at (-0.728, 0.456, 0.755)
H12: at (3.034, 0.808, -2.348)
H13: at (2.816, 2.554, -2.226)
H14: at (4.056, 1.750, -1.266)
H15: at (2.057, 2.315, 0.128)
H16: at (1.031, 1.375, -0.936)
H17: at (3.413, 0.028, 0.436)
H18: at (1.917, -1.599, 1.183)
H19: at (-0.096, -2.816, 0.234)
H20: at (-2.543, -2.863, 0.022)
H21: at (-4.601, -1.662, 0.386)
H22: at (-4.654, -0.029, 0.683)
H23: at (-2.678, 1.347, 0.785)
H24: at (-0.235, 1.386, 0.994)

Clc1ccc(CCc2ccncc2)cc1

Bonds of each atom but hydrogen, with their lengths:
Cl1: C2 1.733
C2: Cl1 1.733, C3 1.387, C15 1.389
C3: C2 1.387, C4 1.390, H16 1.080
C4: C3 1.390, C5 1.393, H17 1.082
C5: C4 1.393, C6 1.502, C14 1.395
C6: C5 1.502, C7 1.541, H18 1.092, H19 1.091
C7: C6 1.541, C8 1.500, H20 1.092, H21 1.091
C8: C7 1.500, C9 1.391, C13 1.393
C9: C8 1.391, C10 1.391, H22 1.081
C10: C9 1.391, N11 1.335, H23 1.082
N11: C10 1.335, C12 1.337
C12: N11 1.337, C13 1.388, H24 1.081
C13: C8 1.393, C12 1.388, H25 1.083
C14: C5 1.395, C15 1.390, H26 1.083
C15: C2 1.389, C14 1.390, H27 1.079

Aromatic bonds: C2:C3, C2:C15, C3:C4, C4:C5, C5:C14, C8:C9, C8:C13, C9:C10, C10:N11, N11:C12, C12:C13, C14:C15

Angles: Cl1–C2–C3 120°, Cl1–C2–C15 119°, C3–C2–C15 121°, C2–C3–C4 119°, C3–C4–C5 121°, C4–C5–C6 121°, C4–C5–C14 118°, C6–C5–C14 120°, C5–C6–C7 112°, C6–C7–C8 112°, C7–C8–C9 122°, C7–C8–C13 121°, C9–C8–C13 117°, C8–C9–C10 119°, C9–C10–N11 124°, C10–N11–C12 117°, N11–C12–C13 124°, C8–C13–C12 120°, C5–C14–C15 121°, C2–C15–C14 119°

Cl1: at (4.324, -1.305, -2.072)
C2: at (2.783, -1.370, -1.282)
C3: at (2.607, -0.719, -0.070)
C4: at (1.369, -0.782, 0.558)
C5: at (0.309, -1.489, -0.005)
C6: at (-1.044, -1.510, 0.648)
C7: at (-1.987, -0.434, 0.076)
C8: at (-1.473, 0.952, 0.331)
C9: at (-0.714, 1.640, -0.610)
C10: at (-0.215, 2.899, -0.294)
N11: at (-0.416, 3.507, 0.877)
C12: at (-1.149, 2.843, 1.777)
C13: at (-1.688, 1.584, 1.554)
C14: at (0.515, -2.135, -1.224)
C15: at (1.745, -2.082, -1.869)
H16: at (3.426, -0.169, 0.370)
H17: at (1.227, -0.267, 1.499)
H18: at (-1.507, -2.489, 0.509)
H19: at (-0.937, -1.350, 1.722)
H20: at (-2.101, -0.594, -0.998)
H21: at (-2.971, -0.549, 0.533)
H22: at (-0.503, 1.202, -1.576)
H23: at (0.377, 3.446, -1.016)
H24: at (-1.311, 3.347, 2.720)
H25: at (-2.276, 1.103, 2.326)
H26: at (-0.294, -2.693, -1.678)
H27: at (1.904, -2.588, -2.809)

CN(C)N(CF)C(=O)O

Bonds of each atom but hydrogen, with their lengths:
C1: N2 1.457, H10 1.095, H11 1.086, H12 1.087
N2: C1 1.457, C3 1.463, N4 1.411
C3: N2 1.463, H13 1.085, H14 1.088, H15 1.094
N4: N2 1.411, C5 1.413, C7 1.399
C5: N4 1.413, F6 1.394, H16 1.087, H17 1.083
F6: C5 1.394
C7: N4 1.399, O8 1.200, O9 1.332
O8: C7 1.200
O9: C7 1.332, H18 0.977

Double bond: C7=O8

Angles: C1–N2–C3 112°, C1–N2–N4 111°, C3–N2–N4 112°, N2–N4–C5 122°, N2–N4–C7 117°, C5–N4–C7 119°, N4–C5–F6 112°, N4–C7–O8 123°, N4–C7–O9 113°, O8–C7–O9 124°

C1: at (-1.418, -0.150, -1.120)
N2: at (-0.153, -0.520, -0.498)
C3: at (0.991, -0.221, -1.360)
N4: at (-0.027, 0.056, 0.784)
C5: at (0.184, 1.442, 0.960)
F6: at (1.507, 1.803, 0.712)
C7: at (0.214, -0.815, 1.852)
O8: at (0.425, -0.428, 2.968)
O9: at (0.151, -2.099, 1.504)
H10: at (-1.466, 0.914, -1.376)
H11: at (-2.233, -0.393, -0.444)
H12: at (-1.528, -0.725, -2.036)
H13: at (1.905, -0.508, -0.850)
H14: at (0.885, -0.805, -2.272)
H15: at (1.048, 0.840, -1.620)
H16: at (-0.428, 2.007, 0.261)
H17: at (-0.037, 1.695, 1.990)
H18: at (-0.019, -2.094, 0.542)